Computed positions (Å), displacements from the relaxed shape (Å), forces (eV/Å, ±0.009) and work on the way back, half of force times distance (eV), distorted molecules. Atoms in the order of the SMILES, hydrogens last

CN(C)/C=C(\O)CP(C)C:

atom	x (Å)	y (Å)	z (Å)	dx (Å)	dy (Å)	dz (Å)	Fx (eV/Å)	Fy (eV/Å)	Fz (eV/Å)	work (eV)
C1	-1.697	-1.399	-1.530	-0.090	-0.045	-0.001	2.079	1.473	-0.240	0.127
N2	-0.378	-0.763	-1.935	-0.047	-0.039	-0.085	-0.346	0.228	5.920	0.248
C3	-0.303	-0.311	-3.213	-0.012	0.033	0.045	1.123	-3.262	-4.085	0.152
C4	-0.185	0.358	-1.008	-0.107	-0.039	-0.005	3.777	-1.349	0.262	0.176
C5	1.007	0.433	-0.305	0.016	0.074	-0.110	-1.102	-1.583	2.266	0.192
O6	1.830	-0.719	-0.143	0.019	0.006	0.052	-2.330	0.527	-3.103	0.101
C7	1.351	1.451	0.802	-0.040	0.034	0.035	4.230	-3.514	-2.593	0.190
P8	0.919	1.226	2.494	0.083	0.011	-0.040	-1.885	-1.020	1.862	0.121
C9	1.155	-0.625	2.835	0.007	-0.056	0.009	-0.315	4.038	-0.064	0.114
C10	-0.957	1.175	2.284	0.025	0.019	-0.009	0.667	-2.860	0.032	0.019
H11	-1.726	-2.215	-2.195	0.021	0.019	-0.038	-0.865	-1.257	-0.448	0.013
H12	-1.613	-1.676	-0.471	-0.007	-0.013	0.015	-0.137	-0.069	-0.517	0.003
H13	-2.495	-0.670	-1.682	-0.042	0.002	0.009	-0.280	-0.216	-0.031	-0.006
H14	-1.072	0.295	-3.486	0.002	-0.089	0.023	-2.148	2.512	-0.783	0.123
H15	-0.494	-1.233	-3.873	-0.063	-0.004	0.005	0.501	1.074	0.454	0.017
H16	0.672	0.077	-3.510	-0.005	-0.018	-0.024	-0.146	0.116	0.325	0.005
H17	-0.776	1.216	-1.046	-0.038	-0.044	-0.014	-1.239	1.263	-0.254	0.002
H18	1.397	-1.259	-0.910	-0.020	0.058	-0.052	1.152	0.507	1.694	0.041
H19	1.009	2.336	0.460	0.012	-0.045	0.017	-0.939	3.313	-0.734	0.086
H20	2.551	1.449	0.751	0.072	-0.046	-0.029	-2.461	0.382	0.190	0.100
H21	0.844	-0.789	3.799	0.063	0.030	-0.022	-1.219	-0.459	2.178	0.069
H22	0.676	-1.151	2.119	0.017	0.053	0.029	-1.314	-1.990	-2.107	0.094
H23	2.163	-0.723	2.865	-0.056	0.042	0.067	3.104	-0.830	-0.394	0.118
H24	-1.440	0.854	3.218	0.009	-0.040	-0.024	0.295	0.178	-0.159	0.000
H25	-1.340	2.106	2.023	0.008	-0.034	0.023	-0.637	1.661	-0.561	0.037
H26	-1.247	0.392	1.500	0.027	-0.035	-0.036	0.433	1.134	0.891	0.030

Sum of the work: 2.174 eV. Energy above the relaxed shape: 2.164 eV

Brc1cccc(Cc2ccccc2)c1:

atom	x (Å)	y (Å)	z (Å)	dx (Å)	dy (Å)	dz (Å)	Fx (eV/Å)	Fy (eV/Å)	Fz (eV/Å)	work (eV)
Br1	-4.019	2.310	-3.248	-0.477	0.054	-0.301	2.653	-0.305	1.675	0.893
C2	-1.950	2.075	-1.943	0.000	0.000	0.000	-0.820	0.103	-0.517	0.000
C3	-0.802	2.721	-2.369	0.000	0.000	0.000	-0.920	0.224	-0.758	0.000
C4	0.361	2.574	-1.617	0.000	0.000	0.000	0.005	-0.180	0.254	0.000
C5	0.364	1.795	-0.468	0.000	0.000	0.000	-0.034	0.037	-0.068	0.000
C6	-0.799	1.151	-0.043	0.000	0.000	0.000	0.229	0.101	-0.050	0.000
C7	-0.785	0.299	1.202	0.000	0.000	0.000	-0.074	-0.032	0.006	0.000
C8	0.151	-0.883	1.104	0.000	0.000	0.000	0.016	-0.018	-0.003	0.000
C9	0.136	-1.711	-0.019	0.000	0.000	0.000	-0.024	0.028	-0.029	0.000
C10	0.978	-2.812	-0.099	0.000	0.000	0.000	0.007	-0.009	0.011	0.000
C11	1.852	-3.102	0.945	0.000	0.000	0.000	-0.009	0.011	0.001	0.000
C12	1.876	-2.283	2.067	0.000	0.000	0.000	-0.007	0.006	-0.010	0.000
C13	1.031	-1.179	2.142	0.000	0.000	0.000	-0.013	0.011	0.008	0.000
C14	-1.963	1.295	-0.792	0.000	0.000	0.000	-1.073	0.027	-0.532	0.000
H15	-0.814	3.323	-3.266	0.000	0.000	0.000	0.046	0.003	0.019	0.000
H16	1.266	3.071	-1.936	0.000	0.000	0.000	-0.041	0.020	-0.045	0.000
H17	1.276	1.676	0.102	0.000	0.000	0.000	-0.006	0.000	-0.001	0.000
H18	-1.799	-0.055	1.400	0.000	0.000	0.000	0.013	0.006	0.004	0.000
H19	-0.493	0.911	2.057	0.000	0.000	0.000	-0.008	0.010	-0.011	0.000
H20	-0.533	-1.483	-0.839	0.000	0.000	0.000	0.010	-0.012	0.007	0.000
H21	0.955	-3.442	-0.976	0.000	0.000	0.000	0.000	-0.005	-0.007	0.000
H22	2.509	-3.957	0.882	0.000	0.000	0.000	0.005	-0.007	0.002	0.000
H23	2.552	-2.499	2.882	0.000	0.000	0.000	0.008	0.002	0.004	0.000
H24	1.052	-0.543	3.018	0.000	0.000	0.000	0.011	-0.001	0.002	0.000
H25	-2.876	0.803	-0.485	0.000	0.000	0.000	0.028	-0.017	0.038	0.000

Sum of the work: 0.893 eV. Energy above the relaxed shape: 1.422 eV